Conformers (computed, gas phase, atoms numbered as in the SMILES, hydrogens last, machine-learned potential, ±0.4 kJ/mol)

COc1ccc([C@@H]2CC[C@H](S(C)(=O)=O)C2)cc1

conformer: shape | relative energy (kJ/mol)
1: C1-O2-C3-C4 180°; C5-C6-C7-C8 57°; C9-C10-S11-C12 -179° | 0.00
2: C1-O2-C3-C4 0°; C5-C6-C7-C8 57°; C9-C10-S11-C12 -179° | 0.27
3: C1-O2-C3-C4 0°; C5-C6-C7-C8 59°; C9-C10-S11-C12 69° | 1.68
4: C1-O2-C3-C4 180°; C5-C6-C7-C8 -118°; C9-C10-S11-C12 68° | 1.77
5: C1-O2-C3-C4 180°; C5-C6-C7-C8 59°; C9-C10-S11-C12 70° | 1.80

COc1ccc([C@@H]2CC[C@@H](S)C2)cc1

1: C1-O2-C3-C4 -180°; C5-C6-C7-C8 55°; C9-C10-S11-H26 170° | 0.00
2: C1-O2-C3-C4 -180°; C5-C6-C7-C8 69°; C9-C10-S11-H26 -64° | 0.79
3: C1-O2-C3-C4 180°; C5-C6-C7-C8 68°; C9-C10-S11-H26 61° | 0.95
4: C1-O2-C3-C4 0°; C5-C6-C7-C8 51°; C9-C10-S11-H26 -58° | 1.17
5: C1-O2-C3-C4 0°; C5-C6-C7-C8 71°; C9-C10-S11-H26 -63° | 1.60

COc1ccc([C@@H]2CC[C@@H]([SiH3])C2)cc1

1: C1-O2-C3-C4 -180°; C5-C6-C7-C8 67° | 0.00
2: C1-O2-C3-C4 0°; C5-C6-C7-C8 60° | 0.49
3: C1-O2-C3-C4 0°; C5-C6-C7-C8 67° | 1.12
4: C1-O2-C3-C4 -180°; C5-C6-C7-C8 171° | 3.05

COc1ccc([C@@H]2CC[C@H]([SiH3])C2)cc1

1: C1-O2-C3-C4 -180°; C5-C6-C7-C8 58° | 0.00
2: C1-O2-C3-C4 0°; C5-C6-C7-C8 59° | 0.57
3: C1-O2-C3-C4 0°; C5-C6-C7-C8 1° | 2.64
4: C1-O2-C3-C4 -179°; C5-C6-C7-C8 -35° | 3.81
5: C1-O2-C3-C4 180°; C5-C6-C7-C8 130° | 3.87

COc1ccc([C@@H]2CC[C@H](c3cccs3)C2)cc1

1: C1-O2-C3-C4 0°; C5-C6-C7-C8 -126°; C9-C10-C11-C12 114° | 0.00
2: C1-O2-C3-C4 -1°; C5-C6-C7-C8 -126°; C9-C10-C11-C12 125° | 0.02
3: C1-O2-C3-C4 -180°; C5-C6-C7-C8 55°; C9-C10-C11-C12 -125° | 1.18
4: C1-O2-C3-C4 1°; C5-C6-C7-C8 58°; C9-C10-C11-C12 131° | 1.18
5: C1-O2-C3-C4 -178°; C5-C6-C7-C8 -64°; C9-C10-C11-C12 113° | 2.69

CP(C)[C@@H]1CC[C@@H](Br)C1

conformer: shape; relative energy (kJ/mol)
1: C1-P2-C4-C5 -74°; 0.00
2: C1-P2-C4-C5 -55°; 5.08
3: C1-P2-C4-C5 76°; 8.10
4: C1-P2-C4-C5 -173°; 9.84